**Electron affinities of radicals, computed (isolated molecules, 298.15 K, machine-learned potential, ±0.5 kcal/mol)**

radical: anion, electron affinity (kcal/mol)
C#Cc1ccnc([NH])c1: C#Cc1ccnc([NH-])c1, 51.7
[C]#Cc1ccnc(N)c1: [C-]#Cc1ccnc(N)c1, 80.3